Conformers of CCc1cc2ccc(N)cc2o1, calculated (isolated molecules, atoms numbered as in the SMILES, hydrogens last, ±0.4 kJ/mol):

conformer  shape                                ΔE (kJ/mol)
1          C1-C2-C3-C4 1°; C7-C8-N9-H21 156°    0.00
2          C1-C2-C3-C4 117°; C7-C8-N9-H21 -29°  0.38